Computed binding of pairs of molecules (gas phase, best geometry found, against the relaxed molecules far apart, ±0.1 kcal/mol)

| pair | energy gained on contact (kcal/mol) |
| --- | --- |
| formate, O=C[O-] with fluoroform, FC(F)F | 16.8 |
| C[S@@](=O)C=C=O with thiophene, c1ccsc1 | 5.4 |
| 2-hydroxypyridine, Oc1ccccn1 with indole, c1ccc2[nH]ccc2c1 | 8.3 |
| C1O[C@@H]1N1CC1 with bromomethane, CBr | 4.6 |
| ammonium, [NH4+] with ethylene, C=C | 11.3 |
| O=C=C/C=C/Br with furan, c1ccoc1 | 4.3 |
| furan, c1ccoc1 with dimethyl sulfoxide, CS(C)=O | 5.4 |
| N#CCN=C=N with hydrogen cyanide, C#N | 5.3 |
| CC[C@@H](Br)OC with dimethyl ether, COC | 3.8 |
| nitrogen, N#N with sulfur dioxide, O=S=O | 1.0 |
| N[C@@H]1CC(=O)N1 with OC=O | 15.6 |
| hydrogen cyanide, C#N with hydrogen cyanide, C#N | 4.7 |